Computed tautomers (gas phase, 298.15 K, ±2 kJ/mol):

{"tautomer_a": "CC(=O)N1CCN(C2CC2)CC1", "tautomer_b": "C=C(O)N1CCN(C2CC2)CC1", "delta_h_a_to_b_kj_per_mol": 98.1, "delta_g_a_to_b_kj_per_mol": 99.2, "b_at_equilibrium": "<1"}
{"tautomer_a": "CC(=O)N1CCN(CN)CC1", "tautomer_b": "C=C(O)N1CCN(CN)CC1", "delta_h_a_to_b_kj_per_mol": 97.8, "delta_g_a_to_b_kj_per_mol": 99.1, "b_at_equilibrium": "<1"}
{"tautomer_a": "CC(=O)N1CCN(Cc2ccccc2)CC1", "tautomer_b": "C=C(O)N1CCN(Cc2ccccc2)CC1", "delta_h_a_to_b_kj_per_mol": 98.1, "delta_g_a_to_b_kj_per_mol": 99.7, "b_at_equilibrium": "<1"}
{"tautomer_a": "CC(=O)N1CCN(Cl)CC1", "tautomer_b": "C=C(O)N1CCN(Cl)CC1", "delta_h_a_to_b_kj_per_mol": 96.4, "delta_g_a_to_b_kj_per_mol": 97.6, "b_at_equilibrium": "<1"}
{"tautomer_a": "CC(=O)N1CCN(N(C)C)CC1", "tautomer_b": "C=C(O)N1CCN(N(C)C)CC1", "delta_h_a_to_b_kj_per_mol": 98.2, "delta_g_a_to_b_kj_per_mol": 98.9, "b_at_equilibrium": "<1"}
{"tautomer_a": "CC(=O)N1CCN(N)CC1", "tautomer_b": "C=C(O)N1CCN(N)CC1", "delta_h_a_to_b_kj_per_mol": 98.2, "delta_g_a_to_b_kj_per_mol": 99.6, "b_at_equilibrium": "<1"}